# Computed reaction enthalpies from bond strengths (gas phase, 298.15 K, bond dissociation enthalpies in kJ/mol, ±3 kJ/mol)

N#Cc1ccc(C(=O)CCC=O)cc1 + water (O) -> N#Cc1ccc(O)cc1 + O=CCCC=O
Broken: C-C in N#Cc1ccc(C(=O)CCC=O)cc1 412.4, O-H in water (O) 496.4
Formed: C-O in N#Cc1ccc(O)cc1 470.7, C-H in O=CCCC=O 377.4
ΔH = 908.8 - 848.1 = 60.7 kJ/mol